Conformers of C(=N\c1ncno1)/c1ccncc1 (computed, isolated molecules, atoms numbered as in the SMILES, hydrogens last, from a machine-learned potential, ±0.004 eV):

conformer,shape,ΔE (eV)
1,C1-N2-C3-N4 1°; N2-C1-C8-C9 180°,0.000
2,C1-N2-C3-N4 -165°; N2-C1-C8-C9 -1°,0.073